**Computed conformers (isolated molecules, atoms numbered as in the SMILES, hydrogens last, ±0.4 kJ/mol)**

CC(C)N1C[C@@H](Cc2ccccc2)CC1=O

| conformer | shape | ΔE (kJ/mol) |
| --- | --- | --- |
| 1 | C1-C2-N4-C5 54°; C5-C6-C7-C8 -64°; C6-C7-C8-C9 106° | 0.00 |
| 2 | C1-C2-N4-C5 68°; C5-C6-C7-C8 -59°; C6-C7-C8-C9 102° | 1.62 |
| 3 | C1-C2-N4-C5 69°; C5-C6-C7-C8 178°; C6-C7-C8-C9 76° | 3.01 |
| 4 | C1-C2-N4-C5 53°; C5-C6-C7-C8 -178°; C6-C7-C8-C9 77° | 3.65 |

CC(C)N1C[C@@H](Cl)CC1=O

| conformer | shape | ΔE (kJ/mol) |
| --- | --- | --- |
| 1 | C1-C2-N4-C5 51° | 0.00 |
| 2 | C1-C2-N4-C5 60° | 0.79 |
| 3 | C1-C2-N4-C5 106° | 5.82 |
| 4 | C1-C2-N4-C5 -94° | 6.35 |

CC(C)N1C[C@@H](O)CC1=O

| conformer | shape | ΔE (kJ/mol) |
| --- | --- | --- |
| 1 | C1-C2-N4-C5 63°; C5-C6-O7-H21 59° | 0.00 |
| 2 | C1-C2-N4-C5 -72°; C5-C6-O7-H21 168° | 0.76 |
| 3 | C1-C2-N4-C5 55°; C5-C6-O7-H21 -65° | 2.71 |
| 4 | C1-C2-N4-C5 -71°; C5-C6-O7-H21 -174° | 2.82 |
| 5 | C1-C2-N4-C5 -58°; C5-C6-O7-H21 -75° | 4.05 |

CC(C)N1C[C@@H](c2ccccc2)CC1=O

| conformer | shape | ΔE (kJ/mol) |
| --- | --- | --- |
| 1 | C1-C2-N4-C5 -67°; C5-C6-C7-C8 61° | 0.00 |
| 2 | C1-C2-N4-C5 -51°; C5-C6-C7-C8 -116° | 0.14 |
| 3 | C1-C2-N4-C5 69°; C5-C6-C7-C8 -34° | 3.18 |
| 4 | C1-C2-N4-C5 59°; C5-C6-C7-C8 -33° | 3.26 |
| 5 | C1-C2-N4-C5 136°; C5-C6-C7-C8 -117° | 5.49 |

C[C@@H]1CC(=O)N(C(F)(F)F)C1

| conformer | shape | ΔE (kJ/mol) |
| --- | --- | --- |
| 1 | C4-N6-C7-F8 177° | 0.00 |
| 2 | C4-N6-C7-F8 66° | 1.00 |